Conformers of NC[C@@]12CCC[C@@H]1C[C@H](CO)CC2 (calculated, isolated molecules, atoms numbered as in the SMILES, hydrogens last, from a machine-learned potential, ±0.1 kcal/mol)

| conformer | shape | relative energy (kcal/mol) |
| --- | --- | --- |
| 1 | H14-N1-C2-C3 -167°; N1-C2-C3-C4 66°; C8-C9-C10-O11 -61°; C9-C10-O11-H30 -69°; C2 on C3 equatorial; C4 on C3 axial; C6 on C7 equatorial; C10 on C9 equatorial | 0.00 |
| 2 | H14-N1-C2-C3 58°; N1-C2-C3-C4 68°; C8-C9-C10-O11 175°; C9-C10-O11-H30 67°; C2 on C3 equatorial; C4 on C3 axial; C6 on C7 equatorial; C10 on C9 equatorial | 0.01 |
| 3 | H14-N1-C2-C3 -164°; N1-C2-C3-C4 -168°; C8-C9-C10-O11 -61°; C9-C10-O11-H30 -180°; C2 on C3 equatorial; C4 on C3 axial; C6 on C7 equatorial; C10 on C9 equatorial | 0.03 |
| 4 | H14-N1-C2-C3 -75°; N1-C2-C3-C4 67°; C8-C9-C10-O11 176°; C9-C10-O11-H30 64°; C2 on C3 equatorial; C4 on C3 axial; C6 on C7 equatorial; C10 on C9 equatorial | 0.43 |
| 5 | H14-N1-C2-C3 -170°; N1-C2-C3-C4 67°; C8-C9-C10-O11 64°; C9-C10-O11-H30 -179° | 1.80 |